# Bonds broken and formed, computed (isolated molecules, 298.15 K, bond dissociation enthalpies in kJ/mol, ±2 kJ/mol)

O=C(O)c1ncccn1 + [H][H] -> O + O=Cc1ncccn1
Broken: O-C in O=C(O)c1ncccn1 459, H-H in [H][H] 435
Formed: O-H in O 496, C-H in O=Cc1ncccn1 382
ΔH = 894 - 878 = 16 kJ/mol